Distorted molecules, computed forces (nN, ±0.014) and positions (pm). Atoms in the order of the SMILES, hydrogens last

C=C/C=N/C(=O)CC=O:

Energy above the relaxed shape: 61 zJ

16
forces, positions
C 3.037 -3.076 3.512 278.5 -180.0 -42.7
C -0.907 5.189 -9.701 180.9 -112.6 -91.3
C -1.891 -0.434 2.530 55.0 -85.0 -34.7
N 0.474 -0.063 -0.298 -36.8 -14.8 -89.2
C -0.020 -0.075 0.036 -158.2 -3.5 -19.5
O 0.042 0.060 -0.025 -228.1 -97.9 8.0
C -0.003 -0.035 -0.004 -196.3 139.1 12.3
C 0.030 0.031 0.028 -116.0 192.6 128.2
O -0.011 -0.001 -0.008 -35.3 127.8 190.0
H 0.453 -0.321 0.231 264.3 -221.8 56.1
H -0.211 0.185 -0.170 372.9 -198.7 -91.5
H -0.519 -1.565 3.663 194.5 -65.4 -199.6
H -0.473 0.095 0.226 41.2 -129.1 64.2
H 0.007 0.017 -0.016 -179.5 203.8 -73.9
H -0.006 -0.004 -0.009 -302.0 143.7 38.6
H -0.004 -0.005 0.002 -136.4 297.6 154.9

C=C(C)C[C@H](CN)C(C)C:

Energy above the relaxed shape: 1113 zJ

29
forces, positions
C -3.106 -3.589 0.268 85.8 -291.6 -106.1
C 10.383 -0.730 -4.146 78.3 -160.4 -128.3
C -7.112 4.122 2.257 224.5 -99.7 -187.8
C -6.104 -6.112 9.999 -19.1 -58.9 -108.9
C 3.932 4.450 -3.694 2.9 23.9 21.2
C -1.538 -6.159 -5.666 48.7 -39.6 148.8
N -5.942 2.590 4.933 -58.4 -126.8 186.3
C 1.558 5.142 0.289 -115.7 114.0 39.0
C -7.086 6.092 -10.281 -79.1 207.9 167.9
C 11.677 25.356 34.402 -137.2 210.3 -97.7
H -1.235 3.082 0.722 165.5 -369.0 -133.8
H 1.539 0.977 -0.320 -8.1 -343.8 -71.1
H 1.847 -1.867 -0.646 295.4 -171.0 -212.9
H 0.551 -1.358 -0.648 193.2 -30.6 -268.3
H 0.644 -1.440 0.317 257.1 -20.7 -117.4
H 3.404 2.888 -2.442 -118.5 -128.3 -64.4
H -0.515 2.221 -3.454 -55.8 -4.7 -187.0
H -3.458 -1.445 -0.306 100.3 94.2 4.1
H 1.581 0.868 1.116 121.8 -112.1 112.2
H 1.865 2.274 3.167 77.2 35.9 211.3
H 2.682 -3.026 -2.641 -131.9 -63.0 241.4
H 0.857 -0.223 0.128 -37.0 -195.3 257.1
H 0.789 -0.394 -0.047 -213.2 66.1 55.7
H -0.374 -1.103 1.222 4.7 274.4 139.0
H 4.375 -2.403 0.966 -180.6 283.0 159.5
H 0.617 -2.637 5.203 -88.5 169.9 260.0
H 2.547 -3.684 -2.048 -218.9 294.1 -58.1
H -13.316 -21.465 -28.186 -166.5 162.8 -155.2
H -1.064 -2.430 -0.463 -49.9 280.7 -113.2

N#CCC(=O)C[C@H](O)c1ccc(Cl)cc1:

Energy above the relaxed shape: 86 zJ

25
forces, positions
N 4.668 1.793 2.308 -244.2 -307.0 214.5
C -5.823 -2.023 -2.878 -144.2 -265.1 263.4
C 1.483 -0.241 2.475 -24.4 -206.4 315.7
C -2.880 2.195 -1.592 69.4 -150.1 212.0
O 3.477 -1.233 0.968 187.0 -162.1 220.2
C -1.820 -1.957 0.983 9.4 -64.3 103.2
C 0.937 -0.107 -4.664 108.7 -13.1 7.3
O -0.327 0.107 -0.056 207.9 66.7 67.3
C 2.081 -3.803 2.841 37.3 70.5 -105.9
C -2.121 -0.116 -2.923 51.4 206.4 -107.2
C 1.261 0.541 1.714 -17.1 276.3 -207.9
C -0.367 -0.256 -0.032 -96.1 210.7 -300.3
Cl -0.071 -0.066 -0.122 -180.6 305.4 -418.1
C 2.127 -0.728 1.771 -111.4 72.3 -298.5
C -2.963 4.102 -2.732 -35.9 -0.9 -199.3
H 0.176 -0.829 -0.872 -49.5 -124.8 387.6
H -0.587 0.440 -0.142 34.4 -281.6 371.0
H 0.571 0.045 -0.325 -72.2 -121.5 56.3
H -0.583 1.385 1.020 -43.8 16.2 148.5
H -0.456 1.470 0.927 155.3 -102.2 -45.7
H 0.173 -0.045 0.183 256.1 7.8 125.7
H 0.937 1.081 1.188 113.6 253.0 -36.9
H -0.378 0.373 -0.688 -5.3 383.2 -206.0
H 0.175 -0.164 0.270 -174.2 24.7 -372.8
H 0.309 -1.965 0.384 -50.8 -104.8 -197.6

CN(/C=C\Cl)CCc1ccccc1:

Energy above the relaxed shape: 919 zJ

27
forces, positions
C -10.014 -5.427 -7.112 180.4 114.1 42.6
N 3.823 0.277 5.078 160.6 -33.5 13.2
C -1.189 14.568 -2.775 177.6 -126.1 125.6
C 0.114 -12.182 3.188 187.9 -249.4 138.7
Cl 0.009 0.161 0.488 194.0 -368.0 10.1
C -2.038 -2.151 1.629 137.4 -75.7 -121.8
C -1.290 5.508 -11.699 -9.9 -121.4 -110.3
C -1.146 4.280 -1.866 -104.1 -13.1 -63.5
C 12.739 -16.617 -6.747 -162.7 3.4 71.7
C -4.944 8.490 1.621 -244.6 93.2 100.9
C 3.607 -6.582 -1.792 -273.2 208.2 25.4
C -1.305 6.752 -6.289 -215.6 195.8 -99.2
C -4.174 -3.933 18.643 -135.5 95.5 -157.8
H 1.312 1.676 -2.288 232.3 158.8 -34.7
H 6.579 1.011 10.867 220.7 121.4 126.9
H 1.398 0.504 -1.492 76.8 152.8 63.5
H -0.273 -0.010 -1.706 179.5 -74.7 224.7
H 0.643 0.835 -3.168 180.2 -293.7 244.2
H 1.454 0.302 -0.311 129.4 10.2 -186.8
H -1.854 2.044 -0.147 210.2 -158.4 -151.7
H -0.789 -8.007 4.935 -18.1 -205.2 -63.2
H 1.250 1.167 5.648 -45.6 -151.6 -236.1
H -2.726 5.350 -1.850 -121.5 -98.8 136.8
H -2.953 0.474 6.067 -268.3 87.6 197.5
H -2.180 3.589 0.314 -329.4 277.9 74.2
H 0.296 -2.485 2.788 -233.7 283.3 -177.2
H 3.650 0.404 -12.019 -110.2 99.9 -247.7

C=C/C=C/C=C/CO:

Energy above the relaxed shape: 1154 zJ

18
forces, positions
C 3.002 -7.576 4.737 -192.9 314.7 -215.6
C -9.218 22.124 -8.626 -113.1 243.1 -99.8
C 4.726 -28.879 0.939 -82.1 128.3 -92.4
C -6.278 20.982 -3.810 1.8 51.1 15.4
C 2.321 -6.809 1.359 8.2 -75.2 26.6
C 1.267 3.313 3.882 80.1 -131.7 121.5
C -1.215 -12.866 1.018 106.7 -266.0 136.5
O 6.905 4.225 -6.246 240.5 -309.9 146.6
H -1.040 -0.315 -1.529 -202.3 420.5 -193.6
H 0.802 4.134 1.334 -237.0 231.4 -285.1
H 2.033 3.256 3.719 -90.0 313.7 -31.2
H 3.040 2.768 2.633 -141.2 51.9 -170.1
H 0.271 -4.868 -1.673 24.7 143.1 90.9
H -2.934 -2.956 -5.412 2.3 -143.2 -46.7
H 0.863 0.108 1.807 121.9 -60.8 188.7
H -0.668 3.524 0.506 68.4 -345.4 60.3
H 0.656 2.940 -1.668 64.3 -324.5 229.9
H -4.534 -3.102 7.032 301.2 -265.8 49.4

C[C@H]1NC(=O)[C@@H]1c1ccco1:

Energy above the relaxed shape: 620 zJ

20
forces, positions
C 3.008 10.642 -2.581 258.8 58.5 -58.9
C -7.651 -7.355 7.390 152.9 -25.0 -41.9
N -4.095 9.301 -1.840 176.8 -146.7 58.8
C 1.255 -0.032 -3.710 77.9 -104.7 142.7
O -2.502 -2.091 5.512 40.2 -154.7 240.9
C 7.001 4.618 -0.410 31.7 16.5 62.9
C -7.716 -9.271 2.434 -101.3 30.8 16.6
C 7.269 2.089 2.265 -214.9 -58.0 41.7
C -11.628 -9.535 3.517 -314.5 -1.3 -30.6
C -3.257 13.540 -13.345 -270.4 92.8 -97.6
O 11.166 7.836 -2.285 -149.4 110.7 -72.7
H 0.142 -2.272 0.287 293.5 123.5 24.2
H 0.871 -2.510 0.378 219.9 149.7 -120.6
H 2.482 -0.555 -0.889 334.1 13.3 -115.9
H -0.408 -0.197 -3.257 103.3 -73.0 -119.9
H 3.194 -4.726 0.024 229.5 -224.6 55.5
H -0.288 -2.709 -0.695 62.9 117.9 111.1
H -0.486 -1.108 0.889 -210.0 -138.4 109.5
H 0.108 -1.025 0.915 -418.4 -26.6 -45.9
H 1.533 -4.642 5.402 -311.9 174.0 -192.1

CC(=O)CC[C@H](O)[C@H](O)N(C)C:

Energy above the relaxed shape: 1533 zJ

29
forces, positions
C -5.729 16.033 37.406 19.2 -22.7 372.3
C 11.899 -4.949 -33.018 28.2 -70.1 265.9
O -5.664 -7.294 -3.149 -31.5 -149.2 205.5
C 5.975 -3.847 7.215 142.9 6.2 176.9
C 1.485 3.319 -6.444 191.7 -54.9 55.0
C -4.244 9.074 -3.064 121.4 -9.2 -73.2
O 12.829 -10.466 11.132 140.7 147.7 -79.9
C 9.130 14.959 0.988 -47.6 -22.1 -73.6
O -5.110 -12.161 0.369 -55.8 -145.9 -88.0
N -0.029 -0.540 6.052 -98.6 64.8 -185.1
C 3.567 -9.927 -23.107 -246.6 90.5 -150.3
C -8.392 1.826 -0.971 -67.1 6.9 -311.7
H 1.629 -2.260 -0.878 -6.2 89.4 378.9
H -3.190 -1.198 0.052 -59.6 -60.5 432.2
H 1.978 0.628 -2.246 83.6 -42.0 460.7
H -5.009 -0.067 -2.583 248.8 14.7 250.3
H -1.929 5.675 -0.140 121.5 100.7 149.7
H -0.746 -0.367 1.381 297.4 -34.4 27.4
H -0.179 -7.057 0.656 173.7 -152.5 45.6
H -0.002 -0.584 3.246 154.1 -40.3 -178.5
H -11.676 6.203 -9.862 85.1 186.0 -128.9
H -0.802 -2.994 -1.969 -70.1 41.1 22.5
H -0.160 -0.588 -0.167 -51.2 -185.1 0.3
H -0.349 3.867 0.424 -287.4 -21.1 -161.6
H 0.545 -2.194 4.191 -283.9 156.0 -244.3
H -2.080 6.392 15.362 -261.0 120.3 -66.0
H -0.392 -0.629 -0.328 -114.2 76.1 -383.0
H -0.176 -0.848 0.016 -108.0 -91.4 -329.3
H 6.819 -0.005 -0.565 27.6 13.2 -340.9

C=C(/C=C\C(N)=O)C(C)(C)C:

Energy above the relaxed shape: 713 zJ

26
forces, positions
C 3.527 -3.935 -6.032 144.0 69.0 -109.0
C -4.714 4.025 4.851 27.7 47.8 -58.1
C -2.048 -9.647 -18.862 -21.4 161.9 46.8
C 9.261 0.679 23.041 15.6 195.8 153.9
C 4.138 2.176 9.323 111.8 117.5 248.5
N -0.569 -0.535 -4.910 196.7 16.9 210.8
O -2.034 -2.870 -9.650 123.1 160.1 377.4
C 7.555 -6.198 3.212 -74.0 -54.3 -90.2
C -4.040 -3.832 -11.783 -84.9 -140.8 49.3
C -7.534 -1.867 -5.022 -198.3 -0.5 -128.7
C -1.775 3.162 4.999 -9.3 -154.3 -202.5
H -1.352 1.843 2.879 188.1 6.3 -196.7
H 2.480 2.893 1.031 196.3 151.7 -79.3
H -4.960 3.330 -3.156 -90.4 220.0 5.2
H -1.140 1.877 -1.800 -20.9 257.2 235.6
H -0.631 0.424 2.522 204.6 -1.0 107.7
H -1.431 1.809 0.861 264.4 -39.4 262.7
H -2.786 4.800 6.567 -134.8 -88.2 114.4
H 2.493 1.316 0.912 -165.4 -220.0 19.1
H 3.523 -1.466 1.722 3.9 -186.9 68.8
H 0.203 0.536 -0.270 -189.7 58.0 -219.7
H -0.609 0.869 1.492 -248.5 59.7 -57.7
H 3.132 2.602 1.732 -279.7 -84.2 -163.7
H 0.481 0.284 -2.084 -3.1 -96.3 -290.1
H -1.522 -2.416 -1.289 -84.0 -227.2 -202.0
H 0.353 0.138 -0.286 83.4 -196.0 -166.0